A distorted molecule: calculated positions (Å) and forces (eV/Å, ±0.009); atoms in the order of the SMILES, hydrogens last

COc1cc(C)on1:

Energy above the relaxed shape: 0.595 eV

C1: at (0.886, 2.178, 1.854); force (-0.669, 1.590, 1.082)
O2: at (-0.162, 1.240, 1.650); force (-0.106, 0.005, -0.331)
C3: at (0.008, 0.476, 0.564); force (1.832, 1.789, 0.933)
C4: at (-0.847, -0.470, 0.131); force (-6.723, -2.318, 2.069)
C5: at (-0.342, -1.001, -0.959); force (1.069, -1.914, -2.099)
C6: at (-0.664, -2.118, -1.927); force (-2.661, 2.428, 1.671)
O7: at (0.839, -0.458, -1.186); force (1.196, 1.411, 0.180)
N8: at (1.062, 0.545, -0.196); force (0.954, -0.098, -0.705)
H9: at (0.604, 2.773, 2.770); force (0.167, -0.746, -0.991)
H10: at (0.982, 2.891, 1.015); force (0.028, -0.602, 0.266)
H11: at (1.804, 1.669, 2.062); force (0.593, -0.220, -0.159)
H12: at (-1.882, -0.746, 0.591); force (2.249, 0.640, -0.891)
H13: at (-1.651, -2.478, -1.636); force (0.095, -0.260, -0.200)
H14: at (-0.735, -1.722, -2.909); force (0.103, 0.255, -0.926)
H15: at (0.025, -2.865, -1.856); force (1.875, -1.959, 0.104)

Bond to hydrogen, length, relaxed length, force on H away from its neighbour:
C1–H9 1.128 1.084 -1.240
C1–H10 1.105 1.088 -0.588
C1–H11 1.070 1.088 0.582
C4–H12 1.166 1.074 -2.500
C6–H13 1.090 1.086 -0.054
C6–H14 1.061 1.089 0.945
C6–H15 1.019 1.089 2.712